Computed bonds broken and formed (isolated molecules, 298.15 K, bond dissociation enthalpies in kcal/mol, from a machine-learned potential, ±0.5 kcal/mol):

CN(C)c1cnc[nH]1 + C (methane) → CN(C)C (trimethylamine) + c1c[nH]cn1 (imidazole): ΔH 6.6 kcal/mol
  broken: N-C in CN(C)c1cnc[nH]1 101.1, C-H in C (methane) 104.7
  formed: N-C in CN(C)C (trimethylamine) 78.8, C-H in c1c[nH]cn1 (imidazole) 120.4

CCCC=CC#N + N (ammonia) → N#CC=CN + CCC (propane): ΔH 0.3 kcal/mol
  broken: C-C in CCCC=CC#N 105.0, N-H in N (ammonia) 107.2
  formed: C-N in N#CC=CN 110.5, C-H in CCC (propane) 101.4